Conformers, calculated (isolated molecules, atoms numbered as in the SMILES, hydrogens last, ±0.1 kcal/mol)

**C=C[C@@H]1C[C@H](Cl)CO1**

| conformer | shape | energy above the lowest (kcal/mol) |
| --- | --- | --- |
| 1 | C1-C2-C3-C4 -121° | 0.00 |
| 2 | C1-C2-C3-C4 -118° | 0.02 |
| 3 | C1-C2-C3-C4 119° | 0.13 |
| 4 | C1-C2-C3-C4 112° | 0.57 |
| 5 | C1-C2-C3-C4 -17° | 1.12 |

**C=C[C@@H]1C[C@@H](F)CO1**

| conformer | shape | energy above the lowest (kcal/mol) |
| --- | --- | --- |
| 1 | C1-C2-C3-C4 -119° | 0.00 |
| 2 | C1-C2-C3-C4 114° | 0.24 |
| 3 | C1-C2-C3-C4 121° | 0.94 |
| 4 | C1-C2-C3-C4 -9° | 1.97 |

**C=C[C@@H]1C[C@H](S(C)(=O)=O)CO1**

| conformer | shape | energy above the lowest (kcal/mol) |
| --- | --- | --- |
| 1 | C1-C2-C3-C4 117°; C4-C5-S6-C7 -61° | 0.00 |
| 2 | C1-C2-C3-C4 -116°; C4-C5-S6-C7 -60° | 0.20 |
| 3 | C1-C2-C3-C4 -117°; C4-C5-S6-C7 62° | 1.18 |
| 4 | C1-C2-C3-C4 -117°; C4-C5-S6-C7 177° | 1.48 |

**C=C[C@@H]1C[C@H](SC)CO1**

| conformer | shape | energy above the lowest (kcal/mol) |
| --- | --- | --- |
| 1 | C1-C2-C3-C4 113°; C4-C5-S6-C7 -62° | 0.00 |
| 2 | C1-C2-C3-C4 -118°; C4-C5-S6-C7 179° | 0.06 |
| 3 | C1-C2-C3-C4 -118°; C4-C5-S6-C7 71° | 0.17 |
| 4 | C1-C2-C3-C4 119°; C4-C5-S6-C7 174° | 0.19 |
| 5 | C1-C2-C3-C4 -118°; C4-C5-S6-C7 -52° | 0.61 |